Bond lengths and angles (calculated, isolated molecules, atoms numbered as in the SMILES, hydrogens last)

**CO[C@H]1NC[C@@H]1C(C)(C)C**

bond: length (Å)
- C1-O2: 1.416
- O2-C3: 1.394
- C3-N4: 1.468
- N4-C5: 1.482
- C5-C6: 1.542
- C6-C7: 1.525
- C7-C8: 1.528
- C7-C9: 1.528
- C7-C10: 1.528
- C6-C3: 1.544

angle: value (degrees)
- C1-O2-C3: 115.2
- O2-C3-N4: 116.7
- O2-C3-C6: 122.0
- N4-C3-C6: 88.8
- C3-N4-C5: 90.2
- N4-C5-C6: 88.4
- C5-C6-C7: 122.2
- C5-C6-C3: 85.3
- C7-C6-C3: 121.2
- C6-C7-C8: 108.1
- C6-C7-C9: 108.3
- C6-C7-C10: 112.8
- C8-C7-C9: 109.7
- C8-C7-C10: 109.1

**ClCO/C=C\c1ccncc1**

bond: length (Å)
- Cl1-C2: 1.790
- C2-O3: 1.387
- O3-C4: 1.365
- C4=C5: 1.337
- C5-C6: 1.460
- C6:C7: 1.399
- C7:C8: 1.388
- C8:N9: 1.336
- N9:C10: 1.336
- C10:C11: 1.387
- C11:C6: 1.398

angle: value (degrees)
- Cl1-C2-O3: 112.1
- C2-O3-C4: 114.8
- O3-C4-C5: 123.4
- C4-C5-C6: 129.2
- C5-C6-C7: 124.9
- C5-C6-C11: 118.5
- C7-C6-C11: 116.6
- C6-C7-C8: 119.0
- C7-C8-N9: 124.5
- C8-N9-C10: 116.3
- N9-C10-C11: 123.8
- C10-C11-C6: 119.8

**COC[C@H]1C(=O)OC[C@H]1B(O)O**

bond: length (Å)
- C1-O2: 1.418
- O2-C3: 1.420
- C3-C4: 1.520
- C4-C5: 1.527
- C5=O6: 1.197
- C5-O7: 1.349
- O7-C8: 1.440
- C8-C9: 1.530
- C9-B10: 1.587
- B10-O11: 1.366
- B10-O12: 1.351
- C9-C4: 1.533

angle: value (degrees)
- C1-O2-C3: 111.6
- O2-C3-C4: 108.9
- C3-C4-C5: 107.5
- C3-C4-C9: 117.9
- C5-C4-C9: 102.6
- C4-C5-O6: 126.9
- C4-C5-O7: 110.2
- O6-C5-O7: 122.9
- C5-O7-C8: 110.2
- O7-C8-C9: 105.8
- C8-C9-B10: 112.4
- C8-C9-C4: 101.7
- B10-C9-C4: 123.1
- C9-B10-O11: 114.6

**O=C(N[C@H]1CCCNC1)[C@]12CCc3nccnc3C[C@H]1CCCN2**

bond: length (Å)
- O1=C2: 1.223
- C2-N3: 1.348
- N3-C4: 1.450
- C4-C5: 1.536
- C5-C6: 1.522
- C6-C7: 1.536
- C7-N8: 1.465
- N8-C9: 1.452
- C2-C10: 1.543
- C10-C11: 1.536
- C11-C12: 1.525
- C12-C13: 1.507
- C13:N14: 1.337
- N14:C15: 1.331
- C15:C16: 1.385
- C16:N17: 1.332
- N17:C18: 1.337
- C18-C19: 1.508
- C19-C20: 1.531
- C20-C21: 1.530
- C21-C22: 1.523
- C22-C23: 1.521
- C23-N24: 1.465
- C9-C4: 1.534
- C20-C10: 1.541
- N24-C10: 1.467
- C18:C13: 1.409

angle: value (degrees)
- O1-C2-N3: 123.5
- O1-C2-C10: 122.1
- N3-C2-C10: 114.3
- C2-N3-C4: 122.6
- N3-C4-C5: 112.1
- N3-C4-C9: 108.5
- C5-C4-C9: 109.9
- C4-C5-C6: 109.6
- C5-C6-C7: 110.1
- C6-C7-N8: 109.6
- C7-N8-C9: 111.2
- N8-C9-C4: 108.4
- C2-C10-C11: 106.8
- C2-C10-C20: 108.9

**O=C(N[C@H]1CCCNC1)[C@@]12CCc3nccnc3C[C@H]1CCCN2**

bond: length (Å)
- O1=C2: 1.224
- C2-N3: 1.351
- N3-C4: 1.448
- C4-C5: 1.521
- C5-C6: 1.526
- C6-C7: 1.526
- C7-N8: 1.459
- N8-C9: 1.455
- C2-C10: 1.545
- C10-C11: 1.536
- C11-C12: 1.533
- C12-C13: 1.499
- C13:N14: 1.332
- N14:C15: 1.337
- C15:C16: 1.383
- C16:N17: 1.337
- N17:C18: 1.333
- C18-C19: 1.499
- C19-C20: 1.539
- C20-C21: 1.530
- C21-C22: 1.522
- C22-C23: 1.521
- C23-N24: 1.465
- C9-C4: 1.532
- C20-C10: 1.546
- N24-C10: 1.474
- C18:C13: 1.407

angle: value (degrees)
- O1-C2-N3: 122.7
- O1-C2-C10: 123.6
- N3-C2-C10: 113.6
- C2-N3-C4: 122.0
- N3-C4-C5: 110.6
- N3-C4-C9: 111.0
- C5-C4-C9: 110.3
- C4-C5-C6: 110.1
- C5-C6-C7: 110.6
- C6-C7-N8: 113.9
- C7-N8-C9: 111.8
- N8-C9-C4: 113.7
- C2-C10-C11: 107.3
- C2-C10-C20: 113.0

**CO[C@H]1C[C@@H](NC(C)=O)CO1**

bond: length (Å)
- C1-O2: 1.418
- O2-C3: 1.410
- C3-C4: 1.515
- C4-C5: 1.526
- C5-N6: 1.449
- N6-C7: 1.358
- C7-C8: 1.508
- C7=O9: 1.221
- C5-C10: 1.529
- C10-O11: 1.439
- O11-C3: 1.405

angle: value (degrees)
- C1-O2-C3: 112.3
- O2-C3-C4: 107.7
- O2-C3-O11: 111.9
- C4-C3-O11: 105.6
- C3-C4-C5: 101.7
- C4-C5-N6: 110.6
- C4-C5-C10: 101.3
- N6-C5-C10: 112.8
- C5-N6-C7: 120.4
- N6-C7-C8: 115.7
- N6-C7-O9: 122.3
- C8-C7-O9: 122.0
- C5-C10-O11: 106.5
- C10-O11-C3: 110.0